# Reaction enthalpies from bond strengths (calculated, isolated molecules, 298.15 K, bond dissociation enthalpies in kJ/mol, from a machine-learned potential, ±2 kJ/mol)

COCC(CC(=O)OC)(OC)OC + hydrogen fluoride, F -> COC(=O)CC(F)(OC)OC + dimethyl ether, COC
Broken: C-C in COCC(CC(=O)OC)(OC)OC 347.4, F-H in hydrogen fluoride, F 570.3
Formed: C-F in COC(=O)CC(F)(OC)OC 508.1, C-H in dimethyl ether, COC 402.0
ΔH = 917.7 - 910.1 = 7.6 kJ/mol